Conformers, computed (isolated molecules, atoms numbered as in the SMILES, hydrogens last, ±0.1 kcal/mol)

C[Si](C)(C)N1CCC[C@H](B(O)O)[C@@H]2C[C@H](C=O)CC[C@H]2C1

| conformer | shape | relative energy (kcal/mol) |
| --- | --- | --- |
| 1 | C1-Si2-N5-C6 -66°; C8-C9-B10-O11 -49°; C9-B10-O11-H38 180°; C9-B10-O12-H39 -1°; C14-C15-C16-O17 117°; C9 on C13 equatorial; C16 on C15 equatorial; C21 on C20 equatorial | 0.00 |
| 2 | C1-Si2-N5-C6 -45°; C8-C9-B10-O11 -175°; C9-B10-O11-H38 -176°; C9-B10-O12-H39 -4°; C14-C15-C16-O17 118°; C9 on C13 equatorial; C16 on C15 equatorial; C21 on C20 equatorial | 0.31 |
| 3 | C1-Si2-N5-C6 -80°; C8-C9-B10-O11 177°; C9-B10-O11-H38 180°; C9-B10-O12-H39 179°; C14-C15-C16-O17 1°; C9 on C13 equatorial; C16 on C15 equatorial; C21 on C20 equatorial | 1.60 |
| 4 | C1-Si2-N5-C6 172°; C8-C9-B10-O11 -51°; C9-B10-O11-H38 179°; C9-B10-O12-H39 -180°; C14-C15-C16-O17 -121°; C9 on C13 equatorial; C16 on C15 equatorial; C21 on C20 equatorial | 2.51 |
| 5 | C1-Si2-N5-C6 -50°; C8-C9-B10-O11 -158°; C9-B10-O11-H38 -175°; C9-B10-O12-H39 175°; C14-C15-C16-O17 -122°; C9 on C13 equatorial; C16 on C15 equatorial; C21 on C20 equatorial | 5.26 |

C[Si](C)(C)N1CCC[C@H](B(O)O)[C@@H]2C[C@@H](C=O)CC[C@H]2C1

| conformer | shape | relative energy (kcal/mol) |
| --- | --- | --- |
| 1 | C1-Si2-N5-C6 -83°; C8-C9-B10-O11 30°; C9-B10-O11-H38 176°; C9-B10-O12-H39 9°; C14-C15-C16-O17 -7°; C9 on C13 equatorial; C16 on C15 axial; C21 on C20 equatorial; hydrogen bond O12-H···O17 2.06 Å | 0.00 |
| 2 | C1-Si2-N5-C6 -179°; C8-C9-B10-O11 28°; C9-B10-O11-H38 176°; C9-B10-O12-H39 11°; C14-C15-C16-O17 -7°; C9 on C13 equatorial; C16 on C15 axial; C21 on C20 equatorial; hydrogen bond O12-H···O17 2.07 Å | 3.65 |
| 3 | C1-Si2-N5-C6 41°; C8-C9-B10-O11 -14°; C9-B10-O11-H38 179°; C9-B10-O12-H39 174°; C14-C15-C16-O17 -16°; C9 on C13 equatorial; C16 on C15 axial; C21 on C20 equatorial | 6.78 |
| 4 | C1-Si2-N5-C6 -174°; C8-C9-B10-O11 179°; C9-B10-O11-H38 -178°; C9-B10-O12-H39 178°; C14-C15-C16-O17 137°; C9 on C13 equatorial; C16 on C15 axial; C21 on C20 equatorial | 9.33 |
| 5 | C1-Si2-N5-C6 -63°; C8-C9-B10-O11 -46°; C9-B10-O11-H38 180°; C9-B10-O12-H39 175°; C14-C15-C16-O17 -122° | 11.20 |

FC(F)(F)Oc1nnc(/C=C/[C@H]2CCCCO2)s1

| conformer | shape | relative energy (kcal/mol) |
| --- | --- | --- |
| 1 | F1-C2-O5-C6 -59°; C2-O5-C6-N7 -6°; N8-C9-C10-C11 -180°; C10-C11-C12-C13 -120°; C11 on C12 equatorial | 0.00 |
| 2 | F1-C2-O5-C6 -62°; C2-O5-C6-N7 1°; N8-C9-C10-C11 0°; C10-C11-C12-C13 -121°; C11 on C12 equatorial | 0.58 |
| 3 | F1-C2-O5-C6 62°; C2-O5-C6-N7 0°; N8-C9-C10-C11 10°; C10-C11-C12-C13 111°; C11 on C12 equatorial | 2.25 |
| 4 | F1-C2-O5-C6 -62°; C2-O5-C6-N7 -1°; N8-C9-C10-C11 -179°; C10-C11-C12-C13 -115° | 5.44 |
| 5 | F1-C2-O5-C6 -62°; C2-O5-C6-N7 0°; N8-C9-C10-C11 -179°; C10-C11-C12-C13 -123° | 5.67 |